Calculated positions (Å), relaxed molecules. Atoms in the order of the SMILES, hydrogens last

32
C14H18
C 0.72 2.36 -3.23
C 1.81 1.63 -2.78
C 1.82 1.12 -1.49
C 0.74 1.33 -0.62
C 0.75 0.75 0.75
C 0.43 1.63 1.99
C -0.28 0.40 2.62
C -0.41 -0.18 1.20
C -0.26 -1.66 0.97
C -0.37 -2.20 -0.47
C -1.10 -3.44 0.09
C -1.43 -2.61 1.35
C -0.34 2.08 -1.09
C -0.35 2.59 -2.38
H 0.71 2.76 -4.24
H 2.65 1.45 -3.44
H 2.67 0.54 -1.14
H 1.69 0.23 0.92
H -0.29 2.41 1.74
H 1.27 2.07 2.52
H -1.18 0.57 3.19
H 0.42 -0.19 3.22
H -1.34 0.17 0.74
H 0.66 -2.01 1.43
H 0.55 -2.36 -1.03
H -1.04 -1.58 -1.07
H -0.40 -4.24 0.32
H -1.93 -3.85 -0.48
H -2.38 -2.09 1.25
H -1.39 -3.10 2.32
H -1.19 2.26 -0.44
H -1.20 3.16 -2.72

Bonds of each atom but hydrogen, with their lengths:
C1: C2 1.39, C14 1.39, H15 1.09
C2: C1 1.39, C3 1.39, H16 1.08
C3: C2 1.39, C4 1.40, H17 1.09
C4: C3 1.40, C5 1.49, C13 1.40
C5: C4 1.49, C6 1.55, C8 1.55, H18 1.09
C6: C5 1.55, C7 1.55, H19 1.09, H20 1.09
C7: C6 1.55, C8 1.54, H21 1.08, H22 1.09
C8: C5 1.55, C7 1.54, C9 1.51, H23 1.09
C9: C8 1.51, C10 1.54, C12 1.55, H24 1.09
C10: C9 1.54, C11 1.54, H25 1.09, H26 1.09
C11: C10 1.54, C12 1.54, H27 1.09, H28 1.09
C12: C9 1.55, C11 1.54, H29 1.09, H30 1.09
C13: C4 1.40, C14 1.39, H31 1.09
C14: C1 1.39, C13 1.39, H32 1.08

Aromatic bonds: C1:C2, C1:C14, C2:C3, C3:C4, C4:C13, C13:C14

SMILES: c1ccc([C@H]2CC[C@@H]2C2CCC2)cc1

23
C8H12O2S
C 1.50 -0.48 -3.46
S 0.00 -1.18 -2.73
C -0.27 -0.05 -1.36
C -1.64 -0.30 -0.71
C -1.45 0.09 0.76
C -0.04 -0.40 1.09
C 0.67 0.28 2.23
C -0.05 0.87 3.36
O 0.49 1.70 2.32
C 0.73 -0.22 -0.22
O 1.93 -0.20 -0.32
H 2.32 -0.52 -2.75
H 1.73 -1.10 -4.33
H 1.32 0.54 -3.78
H -0.19 0.98 -1.72
H -2.43 0.26 -1.20
H -1.88 -1.36 -0.79
H -2.21 -0.35 1.40
H -1.48 1.17 0.87
H -0.05 -1.48 1.29
H 1.70 -0.04 2.38
H -1.13 0.82 3.38
H 0.44 0.96 4.32

Bonds of each atom but hydrogen, with their lengths:
C1: S2 1.81, H12 1.09, H13 1.09, H14 1.08
S2: C1 1.81, C3 1.80
C3: S2 1.80, C4 1.54, C10 1.53, H15 1.09
C4: C3 1.54, C5 1.53, H16 1.09, H17 1.09
C5: C4 1.53, C6 1.53, H18 1.09, H19 1.09
C6: C5 1.53, C7 1.51, C10 1.53, H20 1.10
C7: C6 1.51, C8 1.46, O9 1.43, H21 1.09
C8: C7 1.46, O9 1.44, H22 1.08, H23 1.08
O9: C7 1.43, C8 1.44
C10: C3 1.53, C6 1.53, O11 1.20
O11: C10 1.20

Double bond: C10=O11

SMILES: CS[C@H]1CC[C@H]([C@@H]2CO2)C1=O

27
C7H16N2O2
C -1.80 -1.48 1.66
O -0.41 -1.62 1.44
C -0.15 -2.33 0.25
C -0.52 -1.58 -1.02
O -1.26 -2.11 -1.84
N -0.03 -0.32 -1.20
C -0.38 0.35 -2.45
C 1.07 0.24 -0.46
N 0.79 1.60 -0.03
C -0.26 1.64 0.99
C 2.00 2.22 0.47
H -2.29 -0.98 0.82
H -2.27 -2.46 1.80
H -1.93 -0.88 2.56
H -0.71 -3.27 0.22
H 0.92 -2.56 0.26
H -1.42 0.17 -2.68
H -0.19 1.41 -2.32
H 0.23 -0.03 -3.28
H 1.95 0.29 -1.10
H 1.30 -0.42 0.39
H 0.04 1.11 1.91
H -1.16 1.17 0.60
H -0.48 2.67 1.22
H 1.79 3.25 0.75
H 2.41 1.70 1.36
H 2.76 2.22 -0.31

Bonds of each atom but hydrogen, with their lengths:
C1: O2 1.41, H12 1.09, H13 1.10, H14 1.09
O2: C1 1.41, C3 1.41
C3: O2 1.41, C4 1.52, H15 1.09, H16 1.09
C4: C3 1.52, O5 1.23, N6 1.36
O5: C4 1.23
N6: C4 1.36, C7 1.46, C8 1.44
C7: N6 1.46, H17 1.08, H18 1.08, H19 1.10
C8: N6 1.44, N9 1.45, H20 1.09, H21 1.10
N9: C8 1.45, C10 1.46, C11 1.45
C10: N9 1.46, H22 1.10, H23 1.09, H24 1.08
C11: N9 1.45, H25 1.09, H26 1.11, H27 1.09

Double bond: C4=O5

SMILES: COCC(=O)N(C)CN(C)C

33
C14H18O
C -0.18 -1.60 -3.38
C 0.39 -1.92 -2.22
C 0.20 -3.27 -1.59
C 1.27 -0.98 -1.45
C 1.49 0.42 -2.03
C 2.11 1.16 -0.84
C 1.25 0.72 0.34
O 0.16 1.64 0.40
C -0.71 1.54 1.44
C -0.58 0.64 2.49
C -1.53 0.64 3.52
C -2.59 1.52 3.50
C -2.72 2.42 2.44
C -1.78 2.43 1.42
C 0.77 -0.70 -0.01
H -0.04 -0.63 -3.84
H -0.80 -2.31 -3.91
H 1.16 -3.75 -1.40
H -0.39 -3.93 -2.23
H -0.31 -3.19 -0.63
H 2.26 -1.46 -1.36
H 0.53 0.87 -2.28
H 2.12 0.42 -2.91
H 3.13 0.82 -0.69
H 2.11 2.24 -0.94
H 1.80 0.77 1.29
H 0.24 -0.07 2.53
H -1.42 -0.07 4.33
H -3.32 1.51 4.30
H -3.54 3.12 2.42
H -1.86 3.12 0.59
H 1.12 -1.44 0.70
H -0.33 -0.71 0.01

Bonds of each atom but hydrogen, with their lengths:
C1: C2 1.33, H16 1.08, H17 1.08
C2: C1 1.33, C3 1.50, C4 1.50
C3: C2 1.50, H18 1.09, H19 1.09, H20 1.09
C4: C2 1.50, C5 1.53, C15 1.55, H21 1.10
C5: C4 1.53, C6 1.53, H22 1.09, H23 1.08
C6: C5 1.53, C7 1.52, H24 1.09, H25 1.08
C7: C6 1.52, O8 1.43, C15 1.54, H26 1.10
O8: C7 1.43, C9 1.36
C9: O8 1.36, C10 1.39, C14 1.39
C10: C9 1.39, C11 1.40, H27 1.09
C11: C10 1.40, C12 1.38, H28 1.08
C12: C11 1.38, C13 1.40, H29 1.08
C13: C12 1.40, C14 1.39, H30 1.08
C14: C9 1.39, C13 1.39, H31 1.08
C15: C4 1.55, C7 1.54, H32 1.08, H33 1.10

Double bond: C1=C2
Aromatic bonds: C9:C10, C9:C14, C10:C11, C11:C12, C12:C13, C13:C14

SMILES: C=C(C)[C@H]1CC[C@@H](Oc2ccccc2)C1

15
C4H4F3NO3
C -1.52 -2.17 -1.53
C -1.84 -0.82 -0.96
O -2.88 -0.25 -1.00
O -0.70 -0.33 -0.37
N -0.91 0.94 0.19
C 0.16 1.37 0.73
O 1.33 0.66 0.74
C 2.37 1.29 1.35
F 3.41 0.49 1.28
F 2.67 2.44 0.76
F 2.11 1.55 2.63
H -0.72 -2.09 -2.26
H -1.18 -2.83 -0.74
H -2.42 -2.57 -2.00
H 0.14 2.34 1.20

Bonds of each atom but hydrogen, with their lengths:
C1: C2 1.50, H12 1.09, H13 1.08, H14 1.09
C2: C1 1.50, O3 1.19, O4 1.37
O3: C2 1.19
O4: C2 1.37, N5 1.40
N5: O4 1.40, C6 1.27
C6: N5 1.27, O7 1.37, H15 1.08
O7: C6 1.37, C8 1.36
C8: O7 1.36, F9 1.31, F10 1.33, F11 1.33
F9: C8 1.31
F10: C8 1.33
F11: C8 1.33

Double bonds: C2=O3, N5=C6

SMILES: CC(=O)O/N=C\OC(F)(F)F

21
C9H10OS
C -3.50 2.48 1.29
C -2.25 2.23 1.70
O -1.35 1.40 1.12
C -1.78 0.74 -0.05
C -0.69 -0.13 -0.58
C 0.52 -0.25 -0.03
C 1.59 -1.09 -0.54
C 2.84 -1.23 0.01
C 3.67 -2.13 -0.72
C 3.04 -2.65 -1.81
S 1.44 -2.06 -1.96
H -3.95 2.03 0.42
H -4.09 3.17 1.87
H -1.83 2.69 2.58
H -2.67 0.13 0.18
H -2.08 1.47 -0.80
H -0.95 -0.68 -1.48
H 0.76 0.31 0.86
H 3.15 -0.71 0.90
H 4.69 -2.38 -0.44
H 3.43 -3.35 -2.53

Bonds of each atom but hydrogen, with their lengths:
C1: C2 1.34, H12 1.08, H13 1.08
C2: C1 1.34, O3 1.35, H14 1.08
O3: C2 1.35, C4 1.41
C4: O3 1.41, C5 1.49, H15 1.10, H16 1.09
C5: C4 1.49, C6 1.33, H17 1.09
C6: C5 1.33, C7 1.45, H18 1.08
C7: C6 1.45, C8 1.37, S11 1.73
C8: C7 1.37, C9 1.43, H19 1.08
C9: C8 1.43, C10 1.36, H20 1.09
C10: C9 1.36, S11 1.71, H21 1.08
S11: C7 1.73, C10 1.71

Double bonds: C1=C2, C5=C6
Aromatic bonds: C7:C8, C7:S11, C8:C9, C9:C10, C10:S11

SMILES: C=COC/C=C/c1cccs1

16
C5H10Si
C 1.18 -0.08 -2.74
C 0.76 0.18 -1.49
C -0.64 0.31 -1.13
C -1.11 0.56 0.10
C -0.30 0.73 1.35
Si -0.15 -0.91 2.25
H 2.23 -0.18 -2.97
H 0.47 -0.21 -3.55
H 1.50 0.30 -0.71
H -1.35 0.19 -1.94
H -2.18 0.61 0.23
H -0.77 1.46 2.01
H 0.71 1.10 1.13
H 0.59 -1.87 1.41
H 0.56 -0.74 3.54
H -1.50 -1.45 2.52

Bonds of each atom but hydrogen, with their lengths:
C1: C2 1.34, H7 1.08, H8 1.08
C2: C1 1.34, C3 1.45, H9 1.08
C3: C2 1.45, C4 1.34, H10 1.08
C4: C3 1.34, C5 1.50, H11 1.08
C5: C4 1.50, Si6 1.88, H12 1.09, H13 1.10
Si6: C5 1.88, H14 1.47, H15 1.48, H16 1.48

Double bonds: C1=C2, C3=C4

SMILES: C=C/C=C\C[SiH3]

22
C7H12O2S
C -2.38 -0.26 1.82
C -1.19 0.69 1.91
C -0.08 0.30 0.94
C 1.17 1.15 1.13
O 1.22 2.12 1.84
C -0.52 0.45 -0.49
C -0.12 -0.21 -1.57
S 0.99 -1.59 -1.61
C 2.09 -0.90 -2.86
O 1.76 -1.64 -0.35
H -2.08 -1.28 2.05
H -3.16 0.03 2.53
H -2.82 -0.25 0.83
H -0.78 0.69 2.92
H -1.50 1.71 1.71
H 0.25 -0.73 1.11
H 2.04 0.81 0.55
H -1.24 1.25 -0.65
H -0.54 0.01 -2.55
H 2.86 -1.64 -3.03
H 2.51 0.02 -2.47
H 1.53 -0.72 -3.77

Bonds of each atom but hydrogen, with their lengths:
C1: C2 1.53, H11 1.09, H12 1.09, H13 1.08
C2: C1 1.53, C3 1.52, H14 1.09, H15 1.08
C3: C2 1.52, C4 1.52, C6 1.50, H16 1.09
C4: C3 1.52, O5 1.20, H17 1.10
O5: C4 1.20
C6: C3 1.50, C7 1.33, H18 1.09
C7: C6 1.33, S8 1.77, H19 1.09
S8: C7 1.77, C9 1.80, O10 1.48
C9: S8 1.80, H20 1.08, H21 1.08, H22 1.08
O10: S8 1.48

Double bonds: C4=O5, C6=C7, S8=O10

SMILES: CC[C@H](C=O)/C=C\[S@@](C)=O